## Isomers of C12H26NP (calculated, gas phase, 298.15 K, ±3 kJ/mol)

isomer	enthalpy above the lowest of these (kJ/mol)
C[C@H]1CC[C@H](N)C[C@H]([C@H](C)P(C)C)C1	0
CP(C)[C@H](N)C1(C(C)(C)C)CCCC1	33